Computed bond strengths (gas phase, 298.15 K, some bonds left out, machine-learned potential, ±0.6 kcal/mol)

N#Cc1[nH]cnc1NO:

| bond | radicals formed | bond dissociation enthalpy (kcal/mol) |
| --- | --- | --- |
| N-O | N#Cc1[nH]cnc1[NH] + hydroxyl radical ([OH]) | 48.4 |
| O-H | N#Cc1[nH]cnc1N[O] + hydrogen atom ([H]) | 74.6 |
| N-H | N#Cc1[nH]cnc1[N]O + hydrogen atom ([H]) | 76.4 |
| N-H | N#CC1=C(NO)N=C[N]1 + hydrogen atom ([H]) | 85.4 |
| C-N | N#Cc1[c]nc[nH]1 + [NH]O | 91.5 |
| C-H | N#Cc1[nH][c]nc1NO + hydrogen atom ([H]) | 117.9 |
| C-C | [C]#N + ONc1[c][nH]cn1 | 134.9 |

N#Cc1c(C(F)(F)F)ccn1C(F)(F)F:

| bond | radicals formed | bond dissociation enthalpy (kcal/mol) |
| --- | --- | --- |
| C-N | N#CC1=C(C(F)(F)F)C=C[N]1 + F[C](F)F | 86.0 |
| C-C | N#Cc1[c]ccn1C(F)(F)F + F[C](F)F | 114.7 |
| C-F | N#Cc1c([C](F)F)ccn1C(F)(F)F + fluorine atom ([F]) | 118.1 |
| C-H | N#Cc1c(C(F)(F)F)[c]cn1C(F)(F)F + hydrogen atom ([H]) | 122.1 |
| C-H | N#Cc1c(C(F)(F)F)c[c]n1C(F)(F)F + hydrogen atom ([H]) | 122.2 |
| C-F | N#Cc1c(C(F)(F)F)ccn1[C](F)F + fluorine atom ([F]) | 124.3 |
| C-C | [C]#N + FC(F)(F)c1[c]n(C(F)(F)F)cc1 | 136.7 |

N#Cc1c(F)c(SCCN)nc(NCc2nnno2)c1C(F)(F)F:

| bond | radicals formed | bond dissociation enthalpy (kcal/mol) |
| --- | --- | --- |
| C-N | N#Cc1c(F)c(SCCN)nc([NH])c1C(F)(F)F + [CH2]c1nnno1 | 72.6 |
| C-C | [CH2]Sc1nc(NCc2nnno2)c(C(F)(F)F)c(C#N)c1F + [CH2]N | 78.7 |
| C-S | N#Cc1c(F)c([S])nc(NCc2nnno2)c1C(F)(F)F + [CH2]CN | 78.7 |
| C-H | N#Cc1c(F)c(SCCN)nc(N[CH]c2nnno2)c1C(F)(F)F + hydrogen atom ([H]) | 83.8 |
| C-N | [CH2]CSc1nc(NCc2nnno2)c(C(F)(F)F)c(C#N)c1F + amino radical ([NH2]) | 87.3 |
| C-S | N#Cc1c(F)[c]nc(NCc2nnno2)c1C(F)(F)F + NCC[S] | 89.7 |
| C-H | N#Cc1c(F)c(SC[CH]N)nc(NCc2nnno2)c1C(F)(F)F + hydrogen atom ([H]) | 92.2 |
| N-H | N#Cc1c(F)c(SCCN)nc([N]Cc2nnno2)c1C(F)(F)F + hydrogen atom ([H]) | 96.0 |
| C-H | N#Cc1c(F)c(S[CH]CN)nc(NCc2nnno2)c1C(F)(F)F + hydrogen atom ([H]) | 97.6 |
| N-H | N#Cc1c(F)c(SCC[NH])nc(NCc2nnno2)c1C(F)(F)F + hydrogen atom ([H]) | 100.1 |
| C-N | N#Cc1c(C(F)(F)F)[c]nc(SCCN)c1F + [NH]Cc1nnno1 | 105.1 |
| C-C | N#Cc1[c]c(NCc2nnno2)nc(SCCN)c1F + F[C](F)F | 107.5 |
| C-F | N#Cc1c(F)c(SCCN)nc(NCc2nnno2)c1[C](F)F + fluorine atom ([F]) | 114.8 |
| C-F | N#Cc1[c]c(SCCN)nc(NCc2nnno2)c1C(F)(F)F + fluorine atom ([F]) | 124.3 |
| C-C | [C]#N + NCCSc1nc(NCc2nnno2)c(C(F)(F)F)[c]c1F | 128.2 |

N#Cc1c(S(N)(=O)=O)nsc1F:

| bond | radicals formed | bond dissociation enthalpy (kcal/mol) |
| --- | --- | --- |
| C-S | N#Cc1[c]nsc1F + N[S](=O)=O | 77.4 |
| N-S | N#Cc1c([S](=O)=O)nsc1F + amino radical ([NH2]) | 80.6 |
| N-H | N#Cc1c(S([NH])(=O)=O)nsc1F + hydrogen atom ([H]) | 108.9 |
| C-F | N#Cc1[c]snc1S(N)(=O)=O + fluorine atom ([F]) | 122.7 |
| C-C | [C]#N + NS(=O)(=O)c1[c]c(F)sn1 | 133.9 |